# Calculated enthalpies of isomers of C4H7NO2 (gas phase, 298.15 K, machine-learned potential, ±1.4 kJ/mol)

{"isomer": "O=NOCC1CC1", "relative_enthalpy_kj_per_mol": 281}
{"isomer": "N#CCCOCO", "relative_enthalpy_kj_per_mol": 9}
{"isomer": "C=C(C)CON=O", "relative_enthalpy_kj_per_mol": 246}
{"isomer": "CC(=N)OCC=O", "relative_enthalpy_kj_per_mol": 0}
{"isomer": "N#CCOCCO", "relative_enthalpy_kj_per_mol": 48}
{"isomer": "COCOCC#N", "relative_enthalpy_kj_per_mol": 68}